# Bonds broken and formed, calculated (gas phase, 298.15 K, bond dissociation enthalpies in kJ/mol, from a machine-learned potential, ±3 kJ/mol)

C=Cc1c(OP(C)C)c([N+](=O)[O-])cc(C(F)(F)F)c1N(O)C#N + methane, C → C=Cc1c(OP(C)C)c([N+](=O)[O-])cc(C)c1N(O)C#N + fluoroform, FC(F)F; broken C-C in C=Cc1c(OP(C)C)c([N+](=O)[O-])cc(C(F)(F)F)c1N(O)C#N 463.0, C-H in methane, C 438.0; formed C-C in C=Cc1c(OP(C)C)c([N+](=O)[O-])cc(C)c1N(O)C#N 445.1, C-H in fluoroform, FC(F)F 446.1; ΔH 901.0 - 891.2 = 9.8 kJ/mol